Reaction thermochemistry, calculated (gas phase, 298.15 K, from a machine-learned potential, ±0.5 kcal/mol)

reaction: ΔH (kcal/mol) | ΔG (kcal/mol)
C=C(O)COC + chlorine, ClCl → C=C(O)COCCl + hydrogen chloride, Cl: -31.5 | -31.0
C=C(O)COC + 1,3-butadiene, C=CC=C → COCC1(O)CC=CCC1: -38.8 | -24.0
C=C(O)COC + water, O → COCC(C)(O)O: -17.7 | -6.5
C=C(O)COC + methane, C → vinyl alcohol, C=CO + CCOC: 6.8 | 4.6
C=C(O)COC + hydrogen chloride, Cl → COCC(C)(O)Cl: -17.2 | -6.7
C=C(O)COC + hydrogen bromide, Br → COCC(O)CBr: -13.1 | -2.7
C=C(O)COC + water, O → COCC(O)CO: -6.3 | 4.7
C=C(O)COC + bromine, BrBr → COCC(O)(Br)CBr: -27.0 | -16.0